## Bonds broken and formed, computed (gas phase, 298.15 K, bond dissociation enthalpies in kJ/mol, from a machine-learned potential, ±2 kJ/mol)

c1cc2occc2nn1 + ClCl → Clc1cc2nnccc2o1 + Cl
Broken: C-H in c1cc2occc2nn1 502, Cl-Cl in ClCl 242
Formed: C-Cl in Clc1cc2nnccc2o1 423, H-Cl in Cl 431
ΔH = 744 - 854 = -110 kJ/mol